Calculated positions (Å), relaxed molecules. Atoms in the order of the SMILES, hydrogens last

CSCN(C)C(=O)CP(C)C:

atom x y z
C1 1.797 -2.630 -2.224
S2 1.070 -3.636 -0.918
C3 0.968 -2.378 0.379
N4 0.025 -1.319 0.102
C5 -1.373 -1.675 0.243
C6 0.512 -0.095 -0.256
O7 1.714 0.115 -0.360
C8 -0.471 1.032 -0.470
P9 -1.093 1.695 1.152
C10 -1.870 3.231 0.515
C11 0.480 2.391 1.786
H12 2.765 -2.243 -1.918
H13 1.141 -1.804 -2.483
H14 1.916 -3.279 -3.089
H15 0.657 -2.911 1.279
H16 1.945 -1.932 0.532
H17 -1.559 -2.598 -0.304
H18 -1.625 -1.824 1.294
H19 -2.018 -0.900 -0.151
H20 0.070 1.813 -1.003
H21 -1.331 0.731 -1.066
H22 -2.178 3.851 1.356
H23 -1.184 3.801 -0.113
H24 -2.760 2.983 -0.062
H25 0.275 2.966 2.689
H26 0.963 3.033 1.049
H27 1.163 1.582 2.040

CSCC(=O)O/N=C\O:

atom x y z
C1 0.285 1.593 -2.277
S2 1.207 1.267 -0.763
C3 -0.157 1.330 0.424
C4 -1.058 0.150 0.212
O5 -2.064 0.172 -0.437
O6 -0.682 -1.057 0.739
N7 0.497 -1.013 1.538
C8 0.805 -2.218 1.831
O9 0.170 -3.326 1.462
H10 1.011 1.572 -3.086
H11 -0.470 0.831 -2.449
H12 -0.182 2.574 -2.239
H13 -0.745 2.230 0.266
H14 0.293 1.328 1.410
H15 1.676 -2.372 2.449
H16 -0.586 -3.062 0.920